Enthalpies of isomers, calculated (isolated molecules, 298.15 K):

**C8H12OS (±0.5 kcal/mol)**

| isomer | enthalpy above the lowest of these (kcal/mol) |
| --- | --- |
| CC(C)(C)c1cscc1O | 0.0 |
| CC(C)c1ccc(CO)s1 | 3.0 |
| CC(C)c1cscc1CO | 3.5 |
| CC(C)(C)c1ccc(S)o1 | 6.8 |
| CCc1cc(SC)oc1C | 9.3 |
| COc1cscc1C(C)C | 10.5 |
| CC(C)(C)c1cocc1S | 11.1 |
| CSc1cocc1C(C)C | 13.8 |

**C11H20NPSi (±0.6 kcal/mol)**

| isomer | enthalpy above the lowest of these (kcal/mol) |
| --- | --- |
| CP(C)c1cc([Si](C)(C)C)ccc1N | 0.0 |
| Cc1cncc([Si](C)(C)CP(C)C)c1 | 6.1 |

**C10H8O2 (±0.2 kcal/mol)**

| isomer | enthalpy above the lowest of these (kcal/mol) |
| --- | --- |
| C#C[C@@H](C=O)/C=C/c1ccco1 | 0.0 |
| C#C[C@@H](C=O)/C=C\c1ccco1 | 1.9 |

**C12H18N2O (±0.2 kcal/mol)**

| isomer | enthalpy above the lowest of these (kcal/mol) |
| --- | --- |
| CO/C(Cc1ccc(C)cc1)=N/CCN | 0.0 |
| CO/C(Cc1ccc(C)cc1)=N\CCN | 3.3 |

**C11H15N5O3Si (±0.9 kcal/mol)**

| isomer | enthalpy above the lowest of these (kcal/mol) |
| --- | --- |
| C[Si](C)(C)c1cccc(NO)c1OC(=O)n1cnnn1 | 0.0 |
| C=CO/N=C(\C#Cc1nnon1)[Si](C)(C)CNC(C)=O | 83.2 |

**C9H17N5O2S3 (±0.3 kcal/mol)**

| isomer | enthalpy above the lowest of these (kcal/mol) |
| --- | --- |
| CS[C@@H]1CCCN(CNc2ncsn2)[C@H]1S(N)(=O)=O | 0.0 |
| CS[C@@H]1CCCN(CNc2ncsn2)[C@@H]1S(N)(=O)=O | 0.8 |

**C7H10N2O (±0.5 kcal/mol)**

| isomer | enthalpy above the lowest of these (kcal/mol) |
| --- | --- |
| CC(C)CC(O)(C#N)C#N | 0.0 |
| C#CC[C@@](O)(C#N)CCN | 25.2 |

**C6H14N2OS (±0.2 kcal/mol)**

| isomer | enthalpy above the lowest of these (kcal/mol) |
| --- | --- |
| CO/C(CSC)=N/CCN | 0.0 |
| CO/C(CSC)=N\CCN | 2.9 |